# Computed electron affinities of radicals (gas phase, 298.15 K, ±2 kJ/mol)

radical: anion | electron affinity (kJ/mol)
COC1CN(C([NH])=O)CCO1: COC1CN(C([NH-])=O)CCO1 | 270